Electron affinities of radicals, calculated (gas phase, 298.15 K, machine-learned potential, ±2 kJ/mol)

radical: anion | electron affinity (kJ/mol)
O=C(O)[C]1CCC(OCc2cccc3cccnc23)C1F: O=C(O)[C-]1CCC(OCc2cccc3cccnc23)C1F | 199
O=C(O)C1CCC(O)(Cl)C[N]C1: O=C(O)C1CCC(O)(Cl)C[N-]C1 | 202
O=C(O)[C]1CCC(O)(Cl)CNC1: O=C(O)[C-]1CCC(O)(Cl)CNC1 | 203
[O]C(=O)C1CCC(OCc2cccc3cccnc23)C1F: O=C([O-])C1CCC(OCc2cccc3cccnc23)C1F | 370
[O]C(=O)C1CCC(O)(Cl)CNC1: O=C([O-])C1CCC(O)(Cl)CNC1 | 372